Reaction enthalpies from bond strengths, computed (gas phase, 298.15 K, bond dissociation enthalpies in kcal/mol, ±0.5 kcal/mol)

CC(C)C1CC(Cl)C(=O)O1 + CCl → CC1CC(C(C)C)OC1=O + ClCl: ΔH 16.5 kcal/mol
  broken: C-Cl in CC(C)C1CC(Cl)C(=O)O1 76.2, C-Cl in CCl 83.6
  formed: C-C in CC1CC(C(C)C)OC1=O 85.5, Cl-Cl in ClCl 57.8